# Computed enthalpies of isomers (isolated molecules, 298.15 K)

## C17H24F2O2 (±0.3 kcal/mol)

isomer	relative enthalpy (kcal/mol)
CO[C@H](C(F)F)[C@@H](CC(C)(C)C)c1cccc(C(C)=O)c1	0.0
CO[C@H](C(F)F)[C@H](CC(C)(C)C)c1cccc(C(C)=O)c1	0.6

## C14H25ClN2O2S (±0.3 kcal/mol)

isomer	relative enthalpy (kcal/mol)
CCN(CCCO)[C@H]1C[C@]2(C)CS[C@@H]2[C@@H](/C=N/O)[C@@H]1Cl	0.0
CCN(CCCO)[C@H]1C[C@@]2(C)CS[C@H]2[C@H](/C=N/O)[C@@H]1Cl	0.8
CCN(CCCO)[C@H]1C[C@]2(C)CS[C@@H]2[C@H](/C=N/O)[C@@H]1Cl	4.4
CCN(CCCO)[C@H]1C[C@]2(C)CS[C@H]2[C@H](/C=N/O)[C@@H]1Cl	13.4

## C16H25FN2O3S (±1 kcal/mol)

isomer	relative enthalpy (kcal/mol)
O[C@H](CO[C@@]12CCCCC[C@H]1CCCC2)[C@H](O)c1nc(F)ns1	0.0
CC[C@H]1CC[C@@H](/N=N/[C@H]2OCSC[C@@H]2C(=O)OC)[C@H]2[C@H](F)[C@H]2C1	56.9

## C6H8ClNO2 (±0.2 kcal/mol)

isomer	relative enthalpy (kcal/mol)
CC(=O)N/C=C\C(=O)CCl	0.0
CC(=O)N/C=C/C(=O)CCl	5.8

## C10H14S (±0.5 kcal/mol)

isomer	relative enthalpy (kcal/mol)
CCc1cc2c(s1)CCCC2	0.0
CC(C)(C)Sc1ccccc1	1.4
C#C[C@H]1CS[C@H]2CCCC[C@H]12	36.8
C#C[C@H]1CC[C@H]2CCSC[C@@H]21	39.3
C#C[C@]1(C)[C@H](CC)C[C@H]2S[C@H]21	49.5

## C10H11FOS (±0.2 kcal/mol)

isomer	relative enthalpy (kcal/mol)
C=C[C@H](O/C=C/CF)c1cccs1	0.0
C=C[C@H](O/C=C\CF)c1cccs1	1.1

## C7H9N5O4S (±0.7 kcal/mol)

isomer	relative enthalpy (kcal/mol)
Cc1noc(S(=O)(=O)c2cnnn2CCO)n1	0.0
CO[C@H](C/C(=N\O)c1cc(S)nnn1)[N+](=O)[O-]	69.0

## C6H8F3NO4 (±0.6 kcal/mol)

isomer	relative enthalpy (kcal/mol)
NC(=O)[C@H](O)CC(=O)COC(F)(F)F	0.0
CC(=O)OCC(=N)OCOC(F)(F)F	11.9